Conformers, computed (isolated molecules, atoms numbered as in the SMILES, hydrogens last, machine-learned potential, ±0.1 kcal/mol)

**C/C(=N\OC=O)[C@]1(F)[C@H](C=O)[C@H]1S(C)(=O)=O**

| conformer | shape | relative energy (kcal/mol) |
| --- | --- | --- |
| 1 | C2-N3-O4-C5 177°; N3-O4-C5-O6 179°; C1-C2-C7-F8 63°; C7-C9-C10-O11 -44°; C9-C12-S13-C14 135° | 0.00 |
| 2 | C2-N3-O4-C5 -178°; N3-O4-C5-O6 2°; C1-C2-C7-F8 69°; C7-C9-C10-O11 -35°; C9-C12-S13-C14 136° | 1.10 |
| 3 | C2-N3-O4-C5 -177°; N3-O4-C5-O6 -179°; C1-C2-C7-F8 -63°; C7-C9-C10-O11 -72°; C9-C12-S13-C14 133° | 1.28 |
| 4 | C2-N3-O4-C5 -177°; N3-O4-C5-O6 -180°; C1-C2-C7-F8 -59°; C7-C9-C10-O11 -80°; C9-C12-S13-C14 -99° | 1.48 |

**C/C(=N\OC=O)[C@]1(F)[C@@H](C=O)[C@H]1S(C)(=O)=O**

| conformer | shape | relative energy (kcal/mol) |
| --- | --- | --- |
| 1 | C2-N3-O4-C5 179°; N3-O4-C5-O6 179°; C1-C2-C7-F8 -43°; C7-C9-C10-O11 -177°; C9-C12-S13-C14 -83° | 0.00 |
| 2 | C2-N3-O4-C5 -178°; N3-O4-C5-O6 -180°; C1-C2-C7-F8 39°; C7-C9-C10-O11 -164°; C9-C12-S13-C14 -84° | 0.28 |
| 3 | C2-N3-O4-C5 178°; N3-O4-C5-O6 179°; C1-C2-C7-F8 -40°; C7-C9-C10-O11 -154°; C9-C12-S13-C14 134° | 0.28 |
| 4 | C2-N3-O4-C5 -176°; N3-O4-C5-O6 2°; C1-C2-C7-F8 49°; C7-C9-C10-O11 -143°; C9-C12-S13-C14 142° | 0.29 |

**CS(=O)(=O)[C@H](O)C[C@]1(N)CN[C@H](C=O)[C@]1(Cl)Br**

| conformer | shape | relative energy (kcal/mol) |
| --- | --- | --- |
| 1 | C1-S2-C5-O6 -66°; S2-C5-O6-H22 -86°; S2-C5-C7-C8 72°; C5-C7-C8-N9 45°; C7-C8-N9-H25 -159°; hydrogen bond O6-H···N9 1.88 Å | 0.00 |
| 2 | C1-S2-C5-O6 -60°; S2-C5-O6-H22 -88°; S2-C5-C7-C8 64°; C5-C7-C8-N9 30°; C7-C8-N9-H25 -96°; hydrogen bond O6-H···N9 1.85 Å; hydrogen bond N9-H···O4 2.15 Å | 1.05 |
| 3 | C1-S2-C5-O6 -157°; S2-C5-O6-H22 44°; S2-C5-C7-C8 -168°; C5-C7-C8-N9 61°; C7-C8-N9-H25 -163°; hydrogen bond O6-H···O3 2.20 Å | 2.87 |
| 4 | C1-S2-C5-O6 -61°; S2-C5-O6-H22 -86°; S2-C5-C7-C8 62°; C5-C7-C8-N9 33°; C7-C8-N9-H25 -103°; hydrogen bond O6-H···N9 1.86 Å; hydrogen bond N9-H···O3 2.24 Å | 3.24 |
| 5 | C1-S2-C5-O6 68°; S2-C5-O6-H22 52°; S2-C5-C7-C8 -166°; C5-C7-C8-N9 56°; C7-C8-N9-H25 70° | 4.00 |

**CS(=O)(=O)[C@H](O)C[C@@]1(N)CN[C@H](C=O)[C@]1(Cl)Br**

| conformer | shape | relative energy (kcal/mol) |
| --- | --- | --- |
| 1 | C1-S2-C5-O6 -51°; S2-C5-O6-H22 -122°; S2-C5-C7-C8 165°; C5-C7-C8-N9 -72°; C7-C8-N9-H25 177°; hydrogen bond O6-H···N9 1.88 Å; hydrogen bond N11-H···O14 2.23 Å | 0.00 |
| 2 | C1-S2-C5-O6 51°; S2-C5-O6-H22 -143°; S2-C5-C7-C8 176°; C5-C7-C8-N9 -71°; C7-C8-N9-H25 -65°; hydrogen bond O6-H···N9 1.89 Å; hydrogen bond N11-H···O14 2.23 Å | 2.58 |
| 3 | C1-S2-C5-O6 -48°; S2-C5-O6-H22 -176°; S2-C5-C7-C8 -177°; C5-C7-C8-N9 -180°; C7-C8-N9-H25 -176°; hydrogen bond O6-H···N11 1.80 Å; hydrogen bond N11-H···O14 2.20 Å | 2.82 |
| 4 | C1-S2-C5-O6 76°; S2-C5-O6-H22 45°; S2-C5-C7-C8 -71°; C5-C7-C8-N9 69°; C7-C8-N9-H25 -73°; hydrogen bond O6-H···O3 2.17 Å; hydrogen bond N9-H···O4 2.07 Å; hydrogen bond N11-H···O14 2.16 Å | 3.71 |
| 5 | C1-S2-C5-O6 -50°; S2-C5-O6-H22 -119°; S2-C5-C7-C8 164°; C5-C7-C8-N9 -71°; C7-C8-N9-H25 178°; hydrogen bond O6-H···N9 1.87 Å | 3.91 |

**CS(=O)(=O)[C@H](O)C[C@@]1(N)CN[C@H](C=O)[C@@]1(Cl)Br**

| conformer | shape | relative energy (kcal/mol) |
| --- | --- | --- |
| 1 | C1-S2-C5-O6 -49°; S2-C5-O6-H22 -79°; S2-C5-C7-C8 104°; C5-C7-C8-N9 -37°; C7-C8-N9-H25 180°; hydrogen bond O6-H···N9 1.82 Å; hydrogen bond N9-H···O14 2.28 Å; hydrogen bond N9-H···O3 2.14 Å; hydrogen bond N11-H···O14 2.19 Å | 0.00 |
| 2 | C1-S2-C5-O6 -48°; S2-C5-O6-H22 -128°; S2-C5-C7-C8 171°; C5-C7-C8-N9 -70°; C7-C8-N9-H25 169°; hydrogen bond O6-H···N9 1.85 Å; hydrogen bond N11-H···O14 2.21 Å | 0.71 |
| 3 | C1-S2-C5-O6 -50°; S2-C5-O6-H22 -118°; S2-C5-C7-C8 66°; C5-C7-C8-N9 -102°; C7-C8-N9-H25 58°; hydrogen bond O6-H···N11 1.84 Å; hydrogen bond N11-H···O14 2.22 Å | 2.45 |
| 4 | C1-S2-C5-O6 76°; S2-C5-O6-H22 45°; S2-C5-C7-C8 -71°; C5-C7-C8-N9 71°; C7-C8-N9-H25 -74°; hydrogen bond O6-H···O3 2.17 Å; hydrogen bond N9-H···O4 2.07 Å; hydrogen bond N11-H···O14 2.16 Å | 2.75 |
| 5 | C1-S2-C5-O6 51°; S2-C5-O6-H22 -154°; S2-C5-C7-C8 -177°; C5-C7-C8-N9 -66°; C7-C8-N9-H25 -73°; hydrogen bond O6-H···N9 1.87 Å; hydrogen bond N11-H···O14 2.21 Å | 2.79 |

**CC(C)(C)N1CN[C@H]2[C@H](C[C@H]3CCCS[C@H]32)C1**

| conformer | shape | relative energy (kcal/mol) |
| --- | --- | --- |
| 1 | C1-C2-N5-C6 -178° | 0.00 |
| 2 | C1-C2-N5-C6 -59° | 0.37 |
| 3 | C1-C2-N5-C6 176° | 3.80 |
| 4 | C1-C2-N5-C6 74° | 4.66 |
| 5 | C1-C2-N5-C6 -170° | 5.93 |